Calculated positions (Å) and forces (eV/Å, ±0.009), a distorted molecule. Atoms in the order of the SMILES, hydrogens last

**C=C/C=C(/OC)C(=O)Cl**

Energy above the relaxed shape: 0.791 eV

C1: at (2.840, 0.327, -0.663); force (-4.574, 0.350, 1.140)
C2: at (1.789, -0.313, 0.046); force (2.406, 1.265, -1.561)
C3: at (0.414, 0.112, -0.145); force (0.362, -0.726, 0.542)
C4: at (-0.679, -0.448, 0.455); force (-0.194, 1.484, -1.845)
O5: at (-1.955, -0.016, 0.245); force (0.649, -1.262, 0.579)
C6: at (-2.126, 1.032, -0.623); force (-0.032, 3.669, 3.322)
C7: at (-0.614, -1.617, 1.254); force (2.523, -3.868, 2.653)
O8: at (0.358, -2.389, 1.404); force (-3.164, 2.473, -0.675)
Cl9: at (-2.089, -1.910, 2.279); force (0.706, 0.091, -0.619)
H10: at (3.815, 0.096, -0.429); force (1.979, -0.595, 0.207)
H11: at (2.636, 1.241, -1.277); force (0.177, -1.128, 0.447)
H12: at (2.051, -1.131, 0.725); force (-0.329, 0.431, -0.403)
H13: at (0.286, 0.946, -0.811); force (-0.134, 0.164, -0.035)
H14: at (-3.167, 1.274, -0.575); force (-0.581, 0.068, -0.168)
H15: at (-1.828, 0.909, -1.583); force (1.024, -0.966, -2.956)
H16: at (-1.569, 1.979, -0.224); force (-0.820, -1.448, -0.628)

Bond to hydrogen, length, relaxed length, force on H away from its neighbour:
C1–H10 1.029 1.080 2.056
C1–H11 1.120 1.082 -1.198
C2–H12 1.095 1.078 -0.651
C3–H13 1.075 1.083 0.165
C6–H14 1.070 1.084 0.573
C6–H15 1.013 1.091 3.221
C6–H16 1.169 1.092 -1.778